A distorted molecule: computed positions (Å) and forces (eV/Å, ±0.009); atoms in the order of the SMILES, hydrogens last

C[Si](C)(C)/C=C/COO

Energy above the relaxed shape: 0.342 eV

C1: at (-1.055, -2.401, -0.751); force (1.041, 0.668, 0.613)
Si2: at (-0.439, -0.606, -1.038); force (-0.648, -1.391, -0.088)
C3: at (-1.917, 0.503, -0.863); force (1.762, 1.726, -2.104)
C4: at (0.268, -0.521, -2.763); force (0.001, 0.471, -0.568)
C5: at (0.871, -0.220, 0.224); force (-1.338, 1.423, 0.032)
C6: at (0.786, 0.825, 1.069); force (0.034, 0.144, 0.177)
C7: at (1.880, 1.167, 2.056); force (-1.316, 2.544, -0.842)
O8: at (1.416, 1.133, 3.388); force (-0.202, 0.361, 0.522)
O9: at (0.544, 2.318, 3.566); force (-0.239, -0.925, 0.019)
H10: at (-1.503, -2.498, 0.248); force (0.077, 0.008, -0.261)
H11: at (-0.193, -3.084, -0.797); force (-0.297, 0.068, -0.002)
H12: at (-1.773, -2.698, -1.491); force (-0.388, -0.149, -0.402)
H13: at (-1.565, 1.560, -1.070); force (-0.463, -0.946, 0.311)
H14: at (-2.693, 0.310, -1.588); force (-0.198, -0.271, -0.165)
H15: at (-2.297, 0.473, 0.094); force (-0.975, -0.047, 2.104)
H16: at (1.154, -1.175, -2.842); force (-0.425, 0.145, -0.147)
H17: at (0.605, 0.511, -2.993); force (-0.141, -0.519, 0.109)
H18: at (-0.497, -0.788, -3.535); force (0.699, 0.033, 0.632)
H19: at (1.760, -0.780, 0.260); force (1.112, -0.827, 0.048)
H20: at (-0.086, 1.502, 1.108); force (0.441, -0.497, -0.168)
H21: at (2.641, 0.452, 2.011); force (1.278, -1.041, 0.049)
H22: at (2.291, 2.214, 1.834); force (-0.393, -1.408, 0.316)
H23: at (-0.272, 1.848, 3.834); force (0.578, 0.427, -0.186)